**Calculated effects of one substituent (isolated molecules, 298.15 K, from a machine-learned potential, ±0.6 kcal/mol)**

Bond dissociation enthalpy

substituent: molecule, product, bond dissociation enthalpy (kcal/mol)
dimethylphosphino: CP(C)COC(=O)O, CP(C)COC([O])=O + [H], 109.7
4-methoxyphenyl: COc1ccc(COC(=O)O)cc1, COc1ccc(COC([O])=O)cc1 + [H], 109.9
2-thienyl: O=C(O)OCc1cccs1, [O]C(=O)OCc1cccs1 + [H], 110.3
2-furyl: O=C(O)OCc1ccco1, [O]C(=O)OCc1ccco1 + [H], 110.4
ethynyl: C#CCOC(=O)O, C#CCOC([O])=O + [H], 110.6
fluoro: O=C(O)OCF, [O]C(=O)OCF + [H], 111.3
chloro: O=C(O)OCCl, [O]C(=O)OCCl + [H], 111.4
hydroxy: O=C(O)OCO, [O]C(=O)OCO + [H], 111.7

dimethylphosphino: CP(C)C1CC(=O)NC1=O, CP(C)C1[CH]C(=O)NC1=O + [H], 93.5
2-thienyl: O=C1CC(c2cccs2)C(=O)N1, O=C1[CH]C(c2cccs2)C(=O)N1 + [H], 95.0
methylthio: CSC1CC(=O)NC1=O, CSC1[CH]C(=O)NC1=O + [H], 95.3
carbamoyl: NC(=O)C1CC(=O)NC1=O, NC(=O)C1[CH]C(=O)NC1=O + [H], 96.4
methoxycarbonyl: COC(=O)C1CC(=O)NC1=O, COC(=O)C1[CH]C(=O)NC1=O + [H], 96.9
phenoxy: O=C1CC(Oc2ccccc2)C(=O)N1, O=C1[CH]C(Oc2ccccc2)C(=O)N1 + [H], 97.0
fluoro: O=C1CC(F)C(=O)N1, O=C1[CH]C(F)C(=O)N1 + [H], 97.4
nitro: O=C1CC([N+](=O)[O-])C(=O)N1, O=C1[CH]C([N+](=O)[O-])C(=O)N1 + [H], 97.7

Deprotonation enthalpy

substituent: molecule, product, deprotonation enthalpy (kcal/mol)
nitro: O=C(NC[N+](=O)[O-])OC[N+](=O)[O-], O=C(NC[N+](=O)[O-])O[CH-][N+](=O)[O-], 338.5
carboxy: O=C(O)COC(=O)NC[N+](=O)[O-], O=C(O)[CH-]OC(=O)NC[N+](=O)[O-], 349.0
acetyl: CC(=O)COC(=O)NC[N+](=O)[O-], CC(=O)[CH-]OC(=O)NC[N+](=O)[O-], 356.1
methylsulfonyl: CS(=O)(=O)COC(=O)NC[N+](=O)[O-], CS(=O)(=O)[CH-]OC(=O)NC[N+](=O)[O-], 358.6
cyano: N#CCOC(=O)NC[N+](=O)[O-], N#C[CH-]OC(=O)NC[N+](=O)[O-], 359.5
methoxycarbonyl: COC(=O)COC(=O)NC[N+](=O)[O-], COC(=O)[CH-]OC(=O)NC[N+](=O)[O-], 361.9
carbamoyl: NC(=O)COC(=O)NC[N+](=O)[O-], NC(=O)[CH-]OC(=O)NC[N+](=O)[O-], 366.2